# Computed conformers (isolated molecules, atoms numbered as in the SMILES, hydrogens last, ±0.1 kcal/mol)

## O=Cc1cc([N+](=O)[O-])on1

conformer	shape	ΔE (kcal/mol)
1	O1-C2-C3-C4 0°; C4-C5-N6-O7 -180°	0.00
2	O1-C2-C3-C4 -180°; C4-C5-N6-O7 0°	4.36

## O=[N+]([O-])c1cc(CO)no1

conformer	shape	ΔE (kcal/mol)
1	O1-N2-C4-C5 0°; C5-C6-C7-O8 55°; C6-C7-O8-H14 68°	0.00
2	O1-N2-C4-C5 0°; C5-C6-C7-O8 -1°; C6-C7-O8-H14 178°	0.87

## O=[N+]([O-])c1cc(Cc2ccccc2)no1

conformer	shape	ΔE (kcal/mol)
1	O1-N2-C4-C5 -1°; C5-C6-C7-C8 58°; C6-C7-C8-C9 -110°	0.00
2	O1-N2-C4-C5 0°; C5-C6-C7-C8 56°; C6-C7-C8-C9 72°	0.02